Calculated acidities (gas phase, 298.15 K, ±1.9 kJ/mol)

**C=CCC(N)C(C)=O**

ion formed: atom | deprotonation enthalpy (kJ/mol)
C=CCC(N)C([CH2-])=O: C | 1508
C=CC[C-](N)C(C)=O: C | 1524
C=CCC([NH-])C(C)=O: N | 1592

**N#CC1CCN(O)C1**

N#CC1CCN([O-])C1: O | 1520
N#C[C-]1CCN(O)C1: C | 1555

**CC(CN)N(C)C**

CC(C[NH-])N(C)C: N | 1653

**CB(C)CS(C)(=O)=O**

CB(C)[CH-]S(C)(=O)=O: C | 1422

**O=C1CC(F)CCN1F**

O=C1[CH-]C(F)CCN1F: C | 1476

**CNC(=O)C(N)N**

C[N-]C(=O)C(N)N: N | 1496
CNC(=O)C([NH-])N: N | 1589
CNC(=O)[C-](N)N: C | 1591

**CC(C)(N)CC(=O)O**

CC(C)(N)CC(=O)[O-]: O | 1430
CC(C)(N)[CH-]C(=O)O: C | 1534

**C#CC=CP**

[C-]#CC=CP: C | 1544